Enthalpies of isomers (calculated, gas phase, 298.15 K):

**C7H7N3O2 (±0.9 kJ/mol)**

| isomer | relative enthalpy (kJ/mol) |
| --- | --- |
| O=[N+]([O-])/C=N/Cc1ccncc1 | 0.0 |
| O=[N+]([O-])/C=N\Cc1ccncc1 | 2.7 |

**C10H21O2PS (±3 kJ/mol)**

| isomer | relative enthalpy (kJ/mol) |
| --- | --- |
| C[C@@H]1CCC[C@](P(C)C)(S(C)(=O)=O)C1 | 0.0 |
| CCSCO[C@@H]1COC[C@H](P(C)C)C1 | 96.1 |

**C5H6BFO3 (±1.9 kJ/mol)**

| isomer | relative enthalpy (kJ/mol) |
| --- | --- |
| C=C/C=C(\B(O)O)C(=O)F | 0.0 |
| OB(O)c1ccc(CF)o1 | 23.4 |